Reaction energies, calculated (gas phase, 298.15 K, machine-learned potential, ±0.6 kcal/mol)

reaction	type	reaction enthalpy (kcal/mol)	ΔG (kcal/mol)
CC(=O)CC(C)O + methane, C ⇌ 2-butanone, CCC(C)=O + ethanol, CCO	exchange of groups with methane	8.8	5.9
CC(=O)CC(C)O ⇌ acetylacetone, CC(=O)CC(C)=O + hydrogen, [H][H]	loss of hydrogen from the alcohol	17.0	8.1
CC(=O)CC(C)O + methanol, CO ⇌ COC(C)(O)CC(C)O	addition of methanol to the carbonyl group	-7.6	6.2
CC(=O)CC(C)O ⇌ CC=CC(C)=O + water, O	loss of water	11.0	-0.4
CC(=O)CC(C)O + hydrogen cyanide, C#N ⇌ CC(O)CC(C)(O)C#N	addition of hydrogen cyanide to the carbonyl group	-9.0	3.2
CC(=O)CC(C)O + hydrogen, [H][H] ⇌ CC(O)CC(C)O	hydrogenation of the C=O bond	-13.0	-3.7
CC(=O)CC(C)O + hydroxylamine, NO ⇌ CC(CC(C)O)=NO + water, O	oxime formation	-10.2	-8.6
CC(=O)CC(C)O + methane, C ⇌ acetaldehyde, CC=O + CCC(C)O	exchange of groups with methane	12.1	9.9
CC(=O)CC(O)B(O)O ⇌ CC(=O)CC(=O)B(O)O + hydrogen, [H][H]	loss of hydrogen from the alcohol	21.3	13.0
CC(=O)CC(O)B(O)O ⇌ CC(=O)C=CB(O)O + water, O	loss of water	7.6	-3.0
CC(=O)CC(O)B(O)O + chlorine, ClCl ⇌ CC(=O)C(Cl)C(O)B(O)O + hydrogen chloride, Cl	chlorination of a saturated carbon	-25.4	-24.4
CC(=O)CC(O)B(O)O + methanol, CO ⇌ COC(C)(O)CC(O)B(O)O	addition of methanol to the carbonyl group	-7.8	6.4
CC(=O)CC(O)B(O)O + hydrogen, [H][H] ⇌ CC(O)CC(O)B(O)O	hydrogenation of the C=O bond	-10.8	-1.0
CC(=O)CC(O)B(O)O + hydrogen cyanide, C#N ⇌ CC(O)(C#N)CC(O)B(O)O	addition of hydrogen cyanide to the carbonyl group	-8.0	4.3
CC(=O)CC(O)B(O)O + methane, C ⇌ 2-butanone, CCC(C)=O + OCB(O)O	exchange of groups with methane	8.1	5.0
CC(=O)CC(O)B(O)O + hydroxylamine, NO ⇌ CC(CC(O)B(O)O)=NO + water, O	oxime formation	-5.6	-3.9
CC(=O)CC(O)C1CC1 + hydrogen, [H][H] ⇌ CC(=O)CC(O)C(C)C	opening of the three-membered ring with hydrogen	-37.2	-29.4
CC(=O)CC(O)C1CC1 + chlorine, ClCl ⇌ CC(=O)CC(O)C1CC1Cl + hydrogen chloride, Cl	chlorination of a saturated carbon	-28.0	-27.4
CC(=O)CC(O)C1CC1 ⇌ CC(=O)CC=C1CC1 + water, O	loss of water	22.9	10.8
CC(=O)CC(O)C1CC1 + hydroxylamine, NO ⇌ CC(CC(O)C1CC1)=NO + water, O	oxime formation	-9.8	-8.1
CC(=O)CC(O)C1CC1 + hydrogen cyanide, C#N ⇌ CC(O)(C#N)CC(O)C1CC1	addition of hydrogen cyanide to the carbonyl group	-11.2	0.8
CC(=O)CC(O)C1CC1 ⇌ CC(=O)CC(=O)C1CC1 + hydrogen, [H][H]	loss of hydrogen from the alcohol	14.4	5.1
CC(=O)CC(O)C1CC1 + methane, C ⇌ acetaldehyde, CC=O + CCC(O)C1CC1	exchange of groups with methane	11.0	8.8
CC(=O)CC(O)C1CC1 + hydrogen, [H][H] ⇌ CC(O)CC(O)C1CC1	hydrogenation of the C=O bond	-13.0	-3.6
CC(=O)CC(O)C1CO1 + hydrogen cyanide, C#N ⇌ CC(O)(C#N)CC(O)C1CO1	addition of hydrogen cyanide to the carbonyl group	-12.6	-0.1
CC(=O)CC(O)C1CO1 + methanol, CO ⇌ COC(C)(O)CC(O)C1CO1	addition of methanol to the carbonyl group	-10.5	3.7
CC(=O)CC(O)C1CO1 ⇌ CC(=O)CC=C1CO1 + water, O	loss of water	20.0	8.2
CC(=O)CC(O)C1CO1 + methylamine, CN ⇌ CN=C(C)CC(O)C1CO1 + water, O	imine formation with methylamine	-1.5	-0.2
CC(=O)CC(O)C1CO1 ⇌ CC(=O)C=CC1CO1 + water, O	loss of water	10.9	-0.4
CC(=O)CC(O)C1CO1 + hydroxylamine, NO ⇌ CC(CC(O)C1CO1)=NO + water, O	oxime formation	-10.1	-8.1
CC(=O)CC(O)C1CO1 + methane, C ⇌ 2-butanone, CCC(C)=O + hydroxymethyloxirane, OCC1CO1	exchange of groups with methane	7.2	4.7
CC(=O)CC(O)C1CO1 + methane, C ⇌ acetaldehyde, CC=O + CCC(O)C1CO1	exchange of groups with methane	10.5	8.8
CC(=O)CC(O)CCO ⇌ CC(=O)CC=CCO + water, O	loss of water	15.3	3.9
CC(=O)CC(O)CCO + water, O ⇌ CC(O)(O)CC(O)CCO	hydration of the carbonyl group	-2.2	9.8
CC(=O)CC(O)CCO + methanol, CO ⇌ COC(C)(O)CC(O)CCO	addition of methanol to the carbonyl group	-8.0	5.9
CC(=O)CC(O)CCO + hydrogen cyanide, C#N ⇌ CC(O)(C#N)CC(O)CCO	addition of hydrogen cyanide to the carbonyl group	-7.5	4.5
CC(=O)CC(O)CCO + hydroxylamine, NO ⇌ CC(CC(O)CCO)=NO + water, O	oxime formation	-7.9	-6.8
CC(=O)CC(O)CCO ⇌ CC(=O)CC(O)CC=O + hydrogen, [H][H]	loss of hydrogen from the alcohol	18.5	9.5
CC(=O)CC(O)CCO ⇌ CC(=O)C=CCCO + water, O	loss of water	13.2	2.1
CC(=O)CC(O)CCO + chlorine, ClCl ⇌ CC(=O)CC(O)C(Cl)CO + hydrogen chloride, Cl	chlorination of a saturated carbon	-29.8	-28.5
CC(=O)CC(O)CCl + methylamine, CN ⇌ CN=C(C)CC(O)CCl + water, O	imine formation with methylamine	-1.6	-0.4
CC(=O)CC(O)CCl + methane, C ⇌ acetaldehyde, CC=O + CCC(O)CCl	exchange of groups with methane	10.6	8.6
CC(=O)CC(O)CCl + hydrogen cyanide, C#N ⇌ CC(O)(C#N)CC(O)CCl	addition of hydrogen cyanide to the carbonyl group	-9.9	2.1
CC(=O)CC(O)CCl ⇌ C=C(O)CC(C)=O + hydrogen chloride, Cl	loss of hydrogen chloride	11.3	1.0
CC(=O)CC(O)CCl + chlorine, ClCl ⇌ O=C(CCl)CC(O)CCl + hydrogen chloride, Cl	chlorination of a saturated carbon	-23.8	-22.6
CC(=O)CC(O)CCl + hydroxylamine, NO ⇌ CC(CC(O)CCl)=NO + water, O	oxime formation	-10.3	-8.6
CC(=O)CC(O)CCl + water, O ⇌ CC(O)(O)CC(O)CCl	hydration of the carbonyl group	-6.5	6.0
CC(=O)CC(O)CCl ⇌ CC(=O)CC(=O)CCl + hydrogen, [H][H]	loss of hydrogen from the alcohol	19.8	10.7
CC(=O)CC(O)CF + methanol, CO ⇌ COC(C)(O)CC(O)CF	addition of methanol to the carbonyl group	-9.8	3.9
CC(=O)CC(O)CF + hydrogen cyanide, C#N ⇌ CC(O)(C#N)CC(O)CF	addition of hydrogen cyanide to the carbonyl group	-12.2	-0.5
CC(=O)CC(O)CF + hydrogen, [H][H] ⇌ CC(O)CC(O)CF	hydrogenation of the C=O bond	-14.7	-5.6
CC(=O)CC(O)CF ⇌ CC(=O)CC(=O)CF + hydrogen, [H][H]	loss of hydrogen from the alcohol	18.9	9.5
CC(=O)CC(O)CF + chlorine, ClCl ⇌ CC(=O)C(Cl)C(O)CF + hydrogen chloride, Cl	chlorination of a saturated carbon	-26.8	-26.4
CC(=O)CC(O)CF + chlorine, ClCl ⇌ CC(=O)CC(O)C(F)Cl + hydrogen chloride, Cl	chlorination of a saturated carbon	-30.2	-29.9
CC(=O)CC(O)CF + methane, C ⇌ 2-butanone, CCC(C)=O + OCCF	exchange of groups with methane	6.9	3.8
CC(=O)CC(O)CF ⇌ CC(=O)CC=CF + water, O	loss of water	12.1	-0.1
CC(=O)CC(O)CS + methanol, CO ⇌ COC(C)(O)CC(O)CS	addition of methanol to the carbonyl group	-8.5	5.7
CC(=O)CC(O)CS ⇌ CC(=O)CC=CS + water, O	loss of water	12.9	1.6
CC(=O)CC(O)CS + hydrogen cyanide, C#N ⇌ CC(O)(C#N)CC(O)CS	addition of hydrogen cyanide to the carbonyl group	-12.3	-0.2
CC(=O)CC(O)CS + methane, C ⇌ acetaldehyde, CC=O + CCC(O)CS	exchange of groups with methane	10.8	8.7
CC(=O)CC(O)CS + chlorine, ClCl ⇌ CC(=O)CC(O)(Cl)CS + hydrogen chloride, Cl	chlorination of a saturated carbon	-35.2	-33.9
CC(=O)CC(O)CS + hydroxylamine, NO ⇌ CC(CC(O)CS)=NO + water, O	oxime formation	-10.0	-8.5
CC(=O)CC(O)CS + chlorine, ClCl ⇌ CC(=O)CC(O)C(S)Cl + hydrogen chloride, Cl	chlorination of a saturated carbon	-27.5	-26.8
CC(=O)CC(O)CS + methane, C ⇌ ethane, CC + O=CCC(O)CS	exchange of groups with methane	10.9	10.4
CC(=O)CC(O)[SiH3] + methane, C ⇌ acetone, CC(C)=O + CC(O)[SiH3]	exchange of groups with methane	5.2	2.7
CC(=O)CC(O)[SiH3] + water, O ⇌ CC(O)(O)CC(O)[SiH3]	hydration of the carbonyl group	-4.4	8.0
CC(=O)CC(O)[SiH3] ⇌ CC(=O)C=C[SiH3] + water, O	loss of water	5.6	-4.9
CC(=O)CC(O)[SiH3] ⇌ CC(=O)CC(=O)[SiH3] + hydrogen, [H][H]	loss of hydrogen from the alcohol	20.1	11.5
CC(=O)CC(O)[SiH3] + hydroxylamine, NO ⇌ CC(CC(O)[SiH3])=NO + water, O	oxime formation	-9.2	-7.3
CC(=O)CC(O)[SiH3] + methane, C ⇌ 2-butanone, CCC(C)=O + OC[SiH3]	exchange of groups with methane	7.5	4.7
CC(=O)CC(O)[SiH3] + chlorine, ClCl ⇌ CC(=O)C(Cl)C(O)[SiH3] + hydrogen chloride, Cl	chlorination of a saturated carbon	-26.9	-26.4
CC(=O)CC(O)[SiH3] + chlorine, ClCl ⇌ CC(=O)CC(O)([SiH3])Cl + hydrogen chloride, Cl	chlorination of a saturated carbon	-34.2	-32.8
CC(=O)CCC(O)O + methane, C ⇌ CCCC(C)=O + OCO	exchange of groups with methane	10.6	8.2
CC(=O)CCC(O)O + chlorine, ClCl ⇌ CC(=O)CC(Cl)C(O)O + hydrogen chloride, Cl	chlorination of a saturated carbon	-27.8	-26.8
CC(=O)CCC(O)O + hydroxylamine, NO ⇌ CC(CCC(O)O)=NO + water, O	oxime formation	-8.8	-6.5
CC(=O)CCC(O)O + methylamine, CN ⇌ CN=C(C)CCC(O)O + water, O	imine formation with methylamine	-1.6	-0.1
CC(=O)CCC(O)O + methane, C ⇌ ethane, CC + O=CCCC(O)O	exchange of groups with methane	10.2	9.9
CC(=O)CCC(O)O + water, O ⇌ CC(O)(O)CCC(O)O	hydration of the carbonyl group	-4.7	8.1
CC(=O)CCC(O)O ⇌ CC(=O)CC=CO + water, O	loss of water	15.2	4.2
CC(=O)CCC(O)O ⇌ CC(=O)CCC(=O)O + hydrogen, [H][H]	loss of hydrogen from the alcohol	2.6	-6.4
CC(=O)NC(O)CC=O + hydrogen, [H][H] ⇌ CC(=O)NC(O)CCO	hydrogenation of the C=O bond	-19.2	-10.2
CC(=O)NC(O)CC=O ⇌ CC(=O)NC(=O)CC=O + hydrogen, [H][H]	loss of hydrogen from the alcohol	11.0	2.1
CC(=O)NC(O)CC=O + chlorine, ClCl ⇌ CC(=O)NC(O)(Cl)CC=O + hydrogen chloride, Cl	chlorination of a saturated carbon	-33.3	-32.2
CC(=O)NC(O)CC=O + hydrogen peroxide, OO ⇌ CC(=O)NC(O)CC(=O)O + water, O	oxidation of the C(=O)-H group with hydrogen peroxide	-88.5	-86.9
CC(=O)NC(O)CC=O + hydroxylamine, NO ⇌ CC(=O)NC(O)CC=NO + water, O	oxime formation	-11.7	-10.1
CC(=O)NC(O)CC=O ⇌ CC(=O)NC=CC=O + water, O	loss of water	5.1	-5.9
CC(=O)NC(O)CC=O + methane, C ⇌ CC(=O)NCO + propanal, CCC=O	exchange of groups with methane	7.1	4.5
CC(=O)NC(O)CC=O + methanol, CO ⇌ COC(O)CC(O)NC(C)=O	addition of methanol to the carbonyl group	-13.7	-0.7
CC(=O)NCCO + chlorine, ClCl ⇌ O=C(CCl)NCCO + hydrogen chloride, Cl	chlorination of a saturated carbon	-26.7	-25.6
CC(=O)NCCO ⇌ CC(=O)NCC=O + hydrogen, [H][H]	loss of hydrogen from the alcohol	18.2	8.9
CC(=O)NCCO + methane, C ⇌ ethane, CC + O=CNCCO	exchange of groups with methane	9.0	8.8
CC(=O)NCCO + chlorine, ClCl ⇌ CC(=O)NCC(O)Cl + hydrogen chloride, Cl	chlorination of a saturated carbon	-35.7	-34.7
CC(=O)NCCO + water, O ⇌ acetic acid, CC(=O)O + ethanolamine, NCCO	hydrolysis of the C(=O)-N bond	5.6	4.3
CC(=O)NCCO ⇌ C=CNC(C)=O + water, O	loss of water	7.2	-4.3